Bonds broken and formed (calculated, isolated molecules, 298.15 K, bond dissociation enthalpies in kJ/mol, from a machine-learned potential, ±2 kJ/mol)

CC1CCN(Br)CC1 + hydrogen peroxide, OO → methanol, CO + OC1CCN(Br)CC1; broken C-C in CC1CCN(Br)CC1 375.5, O-O in hydrogen peroxide, OO 209.5; formed C-O in methanol, CO 384.1, C-O in OC1CCN(Br)CC1 400.3; ΔH 585.0 - 784.4 = -199.4 kJ/mol

O=[N+]([O-])c1cccc(Cl)n1 + ammonia, N → Nc1ccc([N+](=O)[O-])nc1Cl + hydrogen, [H][H]; broken C-H in O=[N+]([O-])c1cccc(Cl)n1 483.6, N-H in ammonia, N 448.6; formed C-N in Nc1ccc([N+](=O)[O-])nc1Cl 461.5, H-H in hydrogen, [H][H] 435.4; ΔH 932.2 - 896.9 = 35.3 kJ/mol